Vibrations, calculated (isolated molecules, harmonic)

**O=C1O[C@@H](C(F)(F)F)C[C@H]1Cl, C5H4ClF3O2**

Frequencies (harmonic, cm-1): 54, 61, 98, 179, 212, 268, 290, 344, 397, 474, 527, 547, 598, 651, 704, 732, 792, 852, 944, 977, 1024, 1095, 1122, 1162, 1190, 1213, 1232, 1258, 1313, 1328, 1343, 1359, 1448, 1504, 1886, 3077, 3082, 3093, 3165
Zero-point energy: 249 kJ/mol
Entropy at 298.15 K (vibrations below 60 cm^-1 counted as 60): 413.3 J/(mol K)
Rotational constants (GHz): 1.908, 0.569, 0.492

**N[C@@](O)(C=O)CBr, C3H6BrNO2**

Frequencies (harmonic, cm-1): 69, 92, 179, 272, 311, 320, 369, 405, 440, 517, 668, 712, 841, 855, 895, 948, 1009, 1106, 1206, 1261, 1266, 1311, 1366, 1435, 1470, 1669, 1778, 3006, 3103, 3178, 3500, 3585, 3714
Zero-point energy: 256 kJ/mol
Entropy at 298.15 K (vibrations below 60 cm^-1 counted as 60): 375.5 J/(mol K)
Rotational constants (GHz): 4.414, 0.847, 0.828

**Nc1ccc(NS(=O)(=O)c2n[nH]c(COCF)n2)c(Br)c1, C10H11BrFN5O3S**

Frequencies (harmonic, cm-1): 9, 15, 18, 37, 40, 72, 81, 103, 137, 157, 171, 174, 186, 236, 249, 270, 277, 310, 341, 352, 358, 400, 407, 444, 464, 482, 527, 554, 579, 586, 613, 620, 645, 677, 689, 702, 714, 743, 776, 823, 838, 863, 898, 928, 972, 996, 1009, 1046, 1051, 1056, 1073, 1112, 1160, 1168, 1181, 1208, 1218, 1239, 1252, 1292, 1298, 1310, 1311, 1324, 1347, 1387, 1396, 1448, 1453, 1463, 1480, 1495, 1516, 1537, 1542, 1607, 1625, 1656, 1673, 3035, 3048, 3095, 3156, 3185, 3193, 3227, 3530, 3566, 3665, 3668
Zero-point energy: 603 kJ/mol
Entropy at 298.15 K (vibrations below 60 cm^-1 counted as 60): 619.2 J/(mol K)
Rotational constants (GHz): 0.256, 0.160, 0.139